## Computed electron affinities of radicals (gas phase, 298.15 K, from a machine-learned potential, ±1.9 kJ/mol)

radical	anion	electron affinity (kJ/mol)
CC([O])C(O)C1CC1	CC([O-])C(O)C1CC1	245.7
CC(O)C([O])C1CC1	CC(O)C([O-])C1CC1	250.3
[O]c1ncc(Cl)cn1	[O-]c1ncc(Cl)cn1	329.4